Computed enthalpies of homolysis (gas phase, 298.15 K, from a machine-learned potential, ±0.5 kcal/mol)

C=Cc1nccc(C(=O)OC)n1:

bond: radicals formed | enthalpy of homolysis (kcal/mol)
- C-O: C=Cc1nccc(C([O])=O)n1 + [CH3] | 88.6
- C-C: C=Cc1n[c]ccn1 + CO[C]=O | 98.1
- C-H: [CH2]OC(=O)c1ccnc(C=C)n1 + [H] | 99.3
- C-O: C=Cc1nccc([C]=O)n1 + C[O] | 101.4
- C-H: C=Cc1n[c]cc(C(=O)OC)n1 + [H] | 106.8
- C-H: [CH]=Cc1nccc(C(=O)OC)n1 + [H] | 112.5
- C-H: C=[C]c1nccc(C(=O)OC)n1 + [H] | 112.6
- C-C: [CH]=C + COC(=O)c1ccn[c]n1 | 115.5
- C-H: C=Cc1nc[c]c(C(=O)OC)n1 + [H] | 116.4

C#CC1CC(=O)N(C(C)(C)C)C1:

- C-C: C#CC1CC(=O)N([C](C)C)C1 + [CH3] | 83.5
- C-H: C#C[C]1CC(=O)N(C(C)(C)C)C1 + [H] | 86.6
- C-N: C#CC1C[N]C(=O)C1 + C[C](C)C | 91.5
- C-H: C#CC1[CH]N(C(C)(C)C)C(=O)C1 + [H] | 93.0
- C-H: C#CC1[CH]C(=O)N(C(C)(C)C)C1 + [H] | 96.5
- C-H: C#CC1CC(=O)N(C([CH2])(C)C)C1 + [H] | 102.7
- C-C: [C]#C + CC(C)(C)N1C[CH]CC1=O | 122.7
- C-H: [C]#CC1CC(=O)N(C(C)(C)C)C1 + [H] | 133.4